# Geometry and vibrations (calculated, isolated molecules, Å, at the energy minimum)

## C=C(C)[C@H]1C=C1F, C6H7F

Vibrational wavenumbers, cm⁻¹: 32, 135, 186, 241, 306, 372, 423, 543, 607, 661, 710, 752, 859, 912, 938, 969, 1010, 1025, 1060, 1074, 1270, 1305, 1410, 1422, 1450, 1489, 1501, 1701, 1869, 3029, 3073, 3088, 3130, 3144, 3232, 3319
Zero-point energy: 69.0 kcal/mol
Entropy at 298.15 K (vibrations below 60 cm^-1 counted as 60): 355.0 J/(mol K)
Rotational constants (GHz): 5.470, 1.722, 1.464

14
C6H7F
C -0.47 0.32 -1.52
C 0.32 0.05 -0.48
C 1.78 0.37 -0.46
C -0.21 -0.60 0.76
C -1.18 0.19 1.71
C -1.65 -0.78 1.00
F -2.70 -1.49 0.64
H -0.08 0.81 -2.41
H -1.52 0.06 -1.52
H 2.02 1.04 0.37
H 2.09 0.85 -1.39
H 2.37 -0.53 -0.33
H 0.49 -1.28 1.24
H -1.24 1.00 2.40

## C[C@](O)([C@H]1CCO1)S(N)(=O)=O, C5H11NO4S

Vibrational wavenumbers, cm⁻¹: 64, 71, 100, 159, 212, 228, 231, 261, 285, 299, 305, 370, 406, 417, 462, 506, 560, 598, 682, 765, 800, 807, 869, 904, 941, 966, 988, 1033, 1058, 1091, 1127, 1138, 1150, 1172, 1204, 1220, 1243, 1271, 1294, 1350, 1365, 1407, 1410, 1423, 1491, 1497, 1507, 1533, 1623, 3049, 3066, 3090, 3106, 3122, 3133, 3145, 3170, 3496, 3611, 3789
Zero-point energy: 111.0 kcal/mol
Entropy at 298.15 K (vibrations below 60 cm^-1 counted as 60): 441.5 J/(mol K)
Rotational constants (GHz): 1.704, 0.822, 0.729

22
C5H11NO4S
C 1.48 1.26 0.78
C 0.22 0.64 0.22
O -0.82 0.59 1.17
C 0.50 -0.77 -0.28
C 0.63 -1.84 0.82
C -0.66 -2.42 0.21
O -0.65 -1.43 -0.85
S -0.36 1.70 -1.15
N -1.76 1.08 -1.69
O 0.61 1.59 -2.20
O -0.68 2.96 -0.55
H 1.84 0.65 1.61
H 1.28 2.27 1.14
H 2.26 1.32 0.01
H -0.97 1.49 1.49
H 1.31 -0.72 -1.00
H 1.50 -2.47 0.71
H 0.54 -1.47 1.83
H -0.59 -3.42 -0.20
H -1.54 -2.32 0.83
H -1.66 0.09 -1.92
H -2.49 1.21 -1.00

## CC(=O)COC(=O)CCC(=O)O, C7H10O5

Vibrational wavenumbers, cm⁻¹: 32, 38, 55, 59, 99, 108, 168, 211, 260, 276, 320, 344, 450, 481, 507, 512, 550, 619, 642, 650, 691, 784, 830, 832, 911, 975, 1005, 1011, 1046, 1094, 1102, 1169, 1205, 1234, 1266, 1279, 1303, 1328, 1374, 1401, 1415, 1440, 1459, 1462, 1466, 1470, 1488, 1781, 1799, 1813, 3049, 3069, 3076, 3089, 3121, 3122, 3133, 3154, 3168, 3773
Zero-point energy: 108.0 kcal/mol
Entropy at 298.15 K (vibrations below 60 cm^-1 counted as 60): 475.4 J/(mol K)
Rotational constants (GHz): 1.743, 0.528, 0.460

22
C7H10O5
C 0.86 -1.23 2.03
C 1.46 -2.16 1.01
O 1.59 -3.35 1.19
C 2.00 -1.57 -0.28
O 1.63 -0.20 -0.51
C 0.37 -0.02 -0.95
O -0.41 -0.92 -1.12
C 0.09 1.43 -1.21
C -1.40 1.69 -1.29
C -2.07 1.45 0.03
O -1.51 1.19 1.06
O -3.41 1.57 -0.06
H 0.64 -1.79 2.93
H 1.54 -0.41 2.24
H -0.06 -0.78 1.64
H 1.67 -2.20 -1.11
H 3.09 -1.57 -0.23
H 0.58 1.69 -2.15
H 0.56 2.02 -0.43
H -1.60 2.72 -1.58
H -1.87 1.05 -2.03
H -3.76 1.40 0.82

## N[C@]12CCCC[C@]1(OC(F)(F)F)O2, C7H10F3NO2

Vibrational wavenumbers, cm⁻¹: 33, 77, 126, 179, 193, 254, 265, 307, 328, 373, 404, 434, 481, 500, 538, 546, 586, 614, 665, 695, 700, 763, 792, 816, 843, 866, 887, 920, 951, 996, 1021, 1030, 1070, 1102, 1160, 1187, 1198, 1226, 1232, 1262, 1279, 1299, 1308, 1327, 1346, 1368, 1380, 1487, 1497, 1506, 1511, 1514, 1662, 3061, 3069, 3074, 3102, 3107, 3126, 3162, 3168, 3523, 3615
Zero-point energy: 111.7 kcal/mol
Entropy at 298.15 K (vibrations below 60 cm^-1 counted as 60): 435.0 J/(mol K)
Rotational constants (GHz): 1.472, 0.626, 0.572

23
C7H10F3NO2
N 1.56 -1.54 -0.88
C 1.00 -0.92 0.27
C -0.24 -1.64 0.73
C -1.20 -1.29 -0.47
C -1.15 0.16 -1.08
C 0.22 0.92 -1.09
C 0.73 0.51 0.25
O -0.15 0.95 1.29
C -0.12 2.26 1.58
F -0.55 2.42 2.82
F -0.91 2.98 0.78
F 1.10 2.78 1.48
O 1.93 0.06 0.86
H 1.72 -2.52 -0.71
H 2.44 -1.10 -1.12
H -0.12 -2.72 0.81
H -0.61 -1.24 1.67
H -2.23 -1.48 -0.16
H -0.97 -2.00 -1.27
H -1.86 0.78 -0.53
H -1.52 0.09 -2.10
H 0.06 1.99 -1.24
H 0.87 0.54 -1.88